**Acidities, computed (isolated molecules, 298.15 K, machine-learned potential, ±0.03 eV)**

CS(=O)(=O)Oc1cccc(C[N+](=O)[O-])c1:

ion formed,atom,deprotonation enthalpy (eV)
CS(=O)(=O)Oc1cccc([CH-][N+](=O)[O-])c1,C,14.369
[CH2-]S(=O)(=O)Oc1cccc(C[N+](=O)[O-])c1,C,15.195

CS(=O)(=O)Oc1cccc(Cc2ccccc2)c1:

ion formed,atom,deprotonation enthalpy (eV)
[CH2-]S(=O)(=O)Oc1cccc(Cc2ccccc2)c1,C,15.389

CS(=O)Cc1cccc(C(=O)O)c1:

ion formed,atom,deprotonation enthalpy (eV)
CS(=O)Cc1cccc(C(=O)[O-])c1,O,14.464
CS(=O)[CH-]c1cccc(C(=O)O)c1,C,15.398
[CH2-]S(=O)Cc1cccc(C(=O)O)c1,C,15.957

CS(=O)c1cccc(CC(N)=O)c1:

ion formed,atom,deprotonation enthalpy (eV)
CS(=O)c1cccc([CH-]C(N)=O)c1,C,15.061
CS(=O)c1cccc(CC([NH-])=O)c1,N,15.131
[CH2-]S(=O)c1cccc(CC(N)=O)c1,C,15.730